Calculated conformers (gas phase, atoms numbered as in the SMILES, hydrogens last, ±0.4 kJ/mol)

**OC[C@@H](O)CCCl**

conformer,shape,energy above the lowest (kJ/mol)
1,H8-O1-C2-C3 -168°; O1-C2-C3-O4 58°; C2-C3-O4-H12 -50°; C2-C3-C5-C6 178°; C3-C5-C6-Cl7 -68°,0.00
2,H8-O1-C2-C3 75°; O1-C2-C3-O4 55°; C2-C3-O4-H12 -43°; C2-C3-C5-C6 179°; C3-C5-C6-Cl7 -68°; hydrogen bond O4-H···O1 2.26 Å,0.13
3,H8-O1-C2-C3 -167°; O1-C2-C3-O4 58°; C2-C3-O4-H12 -47°; C2-C3-C5-C6 179°; C3-C5-C6-Cl7 -178°; hydrogen bond O4-H···O1 2.24 Å,1.64
4,H8-O1-C2-C3 -47°; O1-C2-C3-O4 56°; C2-C3-O4-H12 -180°; C2-C3-C5-C6 158°; C3-C5-C6-Cl7 62°; hydrogen bond O1-H···O4 2.21 Å,2.50
5,H8-O1-C2-C3 53°; O1-C2-C3-O4 -62°; C2-C3-O4-H12 170°; C2-C3-C5-C6 162°; C3-C5-C6-Cl7 64°,2.77

**C=CCC(=O)c1cccc(S)c1**

conformer,shape,energy above the lowest (kJ/mol)
1,C1-C2-C3-C4 128°; C2-C3-C4-O5 5°; C3-C4-C6-C7 -3°; C9-C10-S11-H21 179°,0.00
2,C1-C2-C3-C4 125°; C2-C3-C4-O5 93°; C3-C4-C6-C7 5°; C9-C10-S11-H21 180°,0.98
3,C1-C2-C3-C4 -127°; C2-C3-C4-O5 -2°; C3-C4-C6-C7 1°; C9-C10-S11-H21 1°,1.36
4,C1-C2-C3-C4 127°; C2-C3-C4-O5 97°; C3-C4-C6-C7 -178°; C9-C10-S11-H21 -8°,2.12
5,C1-C2-C3-C4 -128°; C2-C3-C4-O5 -96°; C3-C4-C6-C7 -3°; C9-C10-S11-H21 3°,2.31

**C=C[C@@H]1CS[C@@H](P(C)C)C[C@@]([C@@H](C(O)O)C(F)(F)F)([Si](C)(C)C)C1**

conformer,shape,energy above the lowest (kJ/mol)
1,C1-C2-C3-C4 121°; S5-C6-P7-C8 -65°; C10-C11-C12-C13 -180°; C11-C12-C13-O14 89°; C12-C13-O14-H42 179°,0.00
2,C1-C2-C3-C4 -121°; S5-C6-P7-C8 80°; C10-C11-C12-C13 177°; C11-C12-C13-O14 90°; C12-C13-O14-H42 180°,1.20
3,C1-C2-C3-C4 -113°; S5-C6-P7-C8 49°; C10-C11-C12-C13 64°; C11-C12-C13-O14 -150°; C12-C13-O14-H42 -78°,8.98
4,C1-C2-C3-C4 25°; S5-C6-P7-C8 -55°; C10-C11-C12-C13 66°; C11-C12-C13-O14 90°; C12-C13-O14-H42 67°,9.82
5,C1-C2-C3-C4 122°; S5-C6-P7-C8 -53°; C10-C11-C12-C13 -56°; C11-C12-C13-O14 94°; C12-C13-O14-H42 174°,11.83

**C=C[C@@H]1CS[C@@H](P(C)C)C[C@]([C@@H](C(O)O)C(F)(F)F)([Si](C)(C)C)C1**

conformer,shape,energy above the lowest (kJ/mol)
1,C1-C2-C3-C4 107°; S5-C6-P7-C8 51°; C10-C11-C12-C13 -46°; C11-C12-C13-O14 -145°; C12-C13-O14-H42 -62°,0.00
2,C1-C2-C3-C4 -120°; S5-C6-P7-C8 -72°; C10-C11-C12-C13 61°; C11-C12-C13-O14 -137°; C12-C13-O14-H42 -63°,6.43
3,C1-C2-C3-C4 11°; S5-C6-P7-C8 -80°; C10-C11-C12-C13 71°; C11-C12-C13-O14 90°; C12-C13-O14-H42 177°,7.52
4,C1-C2-C3-C4 -112°; S5-C6-P7-C8 -74°; C10-C11-C12-C13 160°; C11-C12-C13-O14 62°; C12-C13-O14-H42 60°,7.61
5,C1-C2-C3-C4 107°; S5-C6-P7-C8 -76°; C10-C11-C12-C13 156°; C11-C12-C13-O14 82°; C12-C13-O14-H42 -179°,8.27